## Electron affinities of radicals, calculated (isolated molecules, 298.15 K, from a machine-learned potential, ±1.9 kJ/mol)

radical: anion, electron affinity (kJ/mol)
CCCC[CH]C(N)=O: CCCC[CH-]C(N)=O, 143.3
CCCCCC([NH])=O: CCCCCC([NH-])=O, 274.4
[C]#Cc1cnc(C(F)(F)F)nc1: [C-]#Cc1cnc(C(F)(F)F)nc1, 391.5